## Conformers, calculated (gas phase, atoms numbered as in the SMILES, hydrogens last, from a machine-learned potential, ±0.4 kJ/mol)

### CNS(=O)(=O)[C@H]1C[C@@H](C)C1

| conformer | shape | energy above the lowest (kJ/mol) |
| --- | --- | --- |
| 1 | C1-N2-S3-O4 -151°; N2-S3-C6-C7 70° | 0.0 |
| 2 | C1-N2-S3-O4 179°; N2-S3-C6-C7 65° | 1.0 |
| 3 | C1-N2-S3-O4 138°; N2-S3-C6-C7 -57° | 2.5 |
| 4 | C1-N2-S3-O4 -177°; N2-S3-C6-C7 -175° | 2.6 |

### CNS(=O)(=O)[C@H]1C[C@H](C)C1

| conformer | shape | energy above the lowest (kJ/mol) |
| --- | --- | --- |
| 1 | C1-N2-S3-O4 20°; N2-S3-C6-C7 -172° | 0.0 |
| 2 | C1-N2-S3-O4 21°; N2-S3-C6-C7 -172° | 0.6 |
| 3 | C1-N2-S3-O4 -49°; N2-S3-C6-C7 72° | 1.2 |
| 4 | C1-N2-S3-O4 49°; N2-S3-C6-C7 -170° | 1.6 |
| 5 | C1-N2-S3-O4 44°; N2-S3-C6-C7 78° | 4.3 |

### CNS(=O)(=O)[C@@H]1CC[C@@H](C#N)N1C#Cc1nc(Cl)n[nH]1

| conformer | shape | energy above the lowest (kJ/mol) |
| --- | --- | --- |
| 1 | C1-N2-S3-O4 -45°; N2-S3-C6-C7 -176° | 0.0 |
| 2 | C1-N2-S3-O4 146°; N2-S3-C6-C7 174° | 1.0 |
| 3 | C1-N2-S3-O4 -12°; N2-S3-C6-C7 58° | 15.4 |